**Enthalpies of homolysis (computed, gas phase, 298.15 K, ±3 kJ/mol)**

O=C(Cc1cccc(Cl)c1)C1NCC2CCOC21:

bond  radicals formed                          enthalpy of homolysis (kJ/mol)
C-H   O=C(Cc1[c]c(Cl)ccc1)C1NCC2CCOC21 + [H]   481.4
C-H   O=C(Cc1cc[c]c(Cl)c1)C1NCC2CCOC21 + [H]   479.4
C-H   O=C(Cc1[c]ccc(Cl)c1)C1NCC2CCOC21 + [H]   475.2
C-H   O=C(Cc1c[c]cc(Cl)c1)C1NCC2CCOC21 + [H]   471.9
C-H   O=C(Cc1cccc(Cl)c1)C1NC[C]2CCOC21 + [H]   422.0
C-H   O=C(Cc1cccc(Cl)c1)C1NCC2[CH]COC21 + [H]  412.5
C-C   [CH2]C(=O)C1NCC2CCOC21 + Clc1c[c]ccc1    409.5
C-H   O=C(Cc1cccc(Cl)c1)C1NCC2CCO[C]21 + [H]   408.5
C-Cl  O=C(Cc1c[c]ccc1)C1NCC2CCOC21 + [Cl]      406.9
N-H   O=C(Cc1cccc(Cl)c1)C1[N]CC2CCOC21 + [H]   398.5
C-H   O=C(Cc1cccc(Cl)c1)C1NCC2C[CH]OC21 + [H]  398.0
C-H   O=C(Cc1cccc(Cl)c1)C1N[CH]C2CCOC21 + [H]  383.2
C-H   O=C([CH]c1cccc(Cl)c1)C1NCC2CCOC21 + [H]  356.0
C-C   O=[C]Cc1cccc(Cl)c1 + [CH]1NCC2CCOC12     329.0
C-H   O=C(Cc1cccc(Cl)c1)[C]1NCC2CCOC12 + [H]   311.6
C-C   O=[C]C1NCC2CCOC21 + [CH2]c1cccc(Cl)c1    303.9

O=C(CCl)Nc1cccc(F)c1:

bond  radicals formed                enthalpy of homolysis (kJ/mol)
C-F   O=C(CCl)Nc1c[c]ccc1 + [F]      529.3
C-H   O=C(CCl)Nc1[c]c(F)ccc1 + [H]   487.3
C-H   O=C(CCl)Nc1cc[c]c(F)c1 + [H]   485.3
C-H   O=C(CCl)Nc1[c]ccc(F)c1 + [H]   478.4
C-H   O=C(CCl)Nc1c[c]cc(F)c1 + [H]   474.2
C-N   [NH]C(=O)CCl + Fc1c[c]ccc1     473.9
N-H   O=C(CCl)[N]c1cccc(F)c1 + [H]   416.0
C-H   O=C([CH]Cl)Nc1cccc(F)c1 + [H]  388.8
C-N   O=[C]CCl + [NH]c1cccc(F)c1     359.6
C-C   O=[C]Nc1cccc(F)c1 + [CH2]Cl    357.8
C-Cl  [CH2]C(=O)Nc1cccc(F)c1 + [Cl]  333.5

C[Si](C)(C)C=N:

bond  radicals formed           enthalpy of homolysis (kJ/mol)
C-H   [CH2][Si](C)(C)C=N + [H]  424.0
C-Si  [CH3] + C[Si](C)C=N       378.0
C-H   C[Si](C)(C)[C]=N + [H]    362.8
C-Si  C[Si](C)C + [CH]=N        350.3
N-H   C[Si](C)(C)C=[N] + [H]    339.7

COC(=O)C(NC(C)=O)NC(=O)c1ccccc1:

bond  radicals formed                            enthalpy of homolysis (kJ/mol)
C-H   COC(=O)C(NC(C)=O)NC(=O)c1c[c]ccc1 + [H]    472.7
C-H   COC(=O)C(NC(C)=O)NC(=O)c1cc[c]cc1 + [H]    472.3
C-H   COC(=O)C(NC(C)=O)NC(=O)c1[c]cccc1 + [H]    465.9
N-H   COC(=O)C([N]C(C)=O)NC(=O)c1ccccc1 + [H]    464.1
N-H   COC(=O)C([N]C(=O)c1ccccc1)NC(C)=O + [H]    459.5
C-C   COC(=O)C(N[C]=O)NC(C)=O + [c]1ccccc1       430.6
C-O   C[O] + CC(=O)NC([C]=O)NC(=O)c1ccccc1       430.4
C-H   [CH2]OC(=O)C(NC(C)=O)NC(=O)c1ccccc1 + [H]  419.8
C-N   COC(=O)C([NH])NC(=O)c1ccccc1 + C[C]=O      415.1
C-N   COC(=O)C([NH])NC(C)=O + O=[C]c1ccccc1      414.5
C-H   [CH2]C(=O)NC(NC(=O)c1ccccc1)C(=O)OC + [H]  411.7
C-C   COC(=O)C(N[C]=O)NC(=O)c1ccccc1 + [CH3]     376.7
C-O   [CH3] + CC(=O)NC(NC(=O)c1ccccc1)C([O])=O   374.5
C-H   COC(=O)[C](NC(C)=O)NC(=O)c1ccccc1 + [H]    356.0
C-C   CO[C]=O + CC(=O)N[CH]NC(=O)c1ccccc1        347.1
C-N   COC(=O)[CH]NC(=O)c1ccccc1 + CC([NH])=O     342.9
C-N   COC(=O)[CH]NC(C)=O + [NH]C(=O)c1ccccc1     339.9

CNS(=O)(=O)c1cccc(NC(C)=O)c1:

bond  radicals formed                         enthalpy of homolysis (kJ/mol)
C-H   CNS(=O)(=O)c1[c]ccc(NC(C)=O)c1 + [H]    480.7
C-H   CNS(=O)(=O)c1cc[c]c(NC(C)=O)c1 + [H]    475.3
C-H   CNS(=O)(=O)c1[c]c(NC(C)=O)ccc1 + [H]    474.7
C-H   CNS(=O)(=O)c1c[c]cc(NC(C)=O)c1 + [H]    472.8
C-N   CNS(=O)(=O)c1c[c]ccc1 + CC([NH])=O      461.4
N-H   C[N]S(=O)(=O)c1cccc(NC(C)=O)c1 + [H]    421.8
C-H   [CH2]C(=O)Nc1cccc(S(=O)(=O)NC)c1 + [H]  410.0
N-H   CNS(=O)(=O)c1cccc([N]C(C)=O)c1 + [H]    406.4
C-H   [CH2]NS(=O)(=O)c1cccc(NC(C)=O)c1 + [H]  400.5
C-C   CNS(=O)(=O)c1cccc(N[C]=O)c1 + [CH3]     370.5
C-N   [CH3] + CC(=O)Nc1cccc(S([NH])(=O)=O)c1  370.4
C-S   CN[S](=O)=O + CC(=O)Nc1c[c]ccc1         356.4
C-N   CNS(=O)(=O)c1cccc([NH])c1 + C[C]=O      351.8
N-S   C[NH] + CC(=O)Nc1cccc([S](=O)=O)c1      311.0